Computed electron affinities of radicals (isolated molecules, 298.15 K, machine-learned potential, ±2 kJ/mol):

radical: anion, electron affinity (kJ/mol)
CN(C)C[N]CC(C)(C)C: CN(C)C[N-]CC(C)(C)C, 106.6